Electron affinities of radicals, computed (gas phase, 298.15 K, ±0.03 eV)

radical: anion, electron affinity (eV)
NC(=O)[CH]NS(=O)(=O)c1cccc(F)c1: NC(=O)[CH-]NS(=O)(=O)c1cccc(F)c1, 2.090
NC(=O)C[N]S(=O)(=O)c1cccc(F)c1: NC(=O)C[N-]S(=O)(=O)c1cccc(F)c1, 3.790
[NH]C(=O)CNS(=O)(=O)c1cccc(F)c1: [NH-]C(=O)CNS(=O)(=O)c1cccc(F)c1, 3.887